Geometry, computed (isolated molecules, Å, at the energy minimum):

**CC(=O)OC[C@@H](O)[C@H](O)S, C5H10O4S**

20
CC(=O)OC[C@@H](O)[C@H](O)S C5H10O4S
H 1.1748 -2.1658 -0.2403
H -0.1932 1.0359 -2.6388
H -0.7029 2.3130 -0.7151
H 0.8139 1.7919 2.2996
C -0.3487 0.6526 -1.6266
C 0.6058 -0.5292 -1.4615
H -0.1967 1.0506 3.5588
O 0.4405 -1.4168 -2.5465
O -1.2301 -0.2640 1.6069
H 1.6176 -0.1284 -1.5342
C -0.0521 -0.0407 1.7439
O -0.0389 1.6215 -0.6552
O 0.9102 -0.5603 0.9646
H -0.5014 -1.6169 -2.6045
C 0.5375 0.8568 2.7852
H -0.5219 -1.6953 -0.0192
C 0.4904 -1.3249 -0.1686
H -2.1388 -0.1698 -0.3272
H 1.4380 0.4168 3.2043
S -2.1040 0.1730 -1.6255

Rotational constants (GHz): 1.646, 0.845, 0.720

**CP(C)/C=C\C=N/[N+](=O)[O-], C5H9N2O2P**

19
CP(C)/C=C\C=N/[N+](=O)[O-] C5H9N2O2P
C 1.7061 0.6887 2.0798
H -2.1145 -0.0212 0.4272
H -0.2985 -1.8206 -1.3700
H 0.5936 2.6849 -0.9215
C -1.8957 -0.8024 -0.2906
H 1.9014 1.5276 2.7471
P 0.3395 1.1471 0.9420
C 0.5011 -0.2569 -0.2142
C -0.5079 -1.0137 -0.6782
H 1.5046 -0.4955 -0.5608
H 1.3932 3.2861 0.5322
N -2.9239 -1.4467 -0.7054
O -2.4067 -3.5778 -1.2085
H 2.1737 2.0270 -0.4454
O -2.6160 -2.1372 -2.8246
H 1.4091 -0.1650 2.6860
C 1.2174 2.3995 -0.0763
H 2.6222 0.4452 1.5400
N -2.5985 -2.4689 -1.6587

Rotational constants (GHz): 3.075, 0.444, 0.428

**C=CN1CCO[C@@H](C(=O)O)C1, C7H11NO3**

22
C=CN1CCO[C@@H](C(=O)O)C1 C7H11NO3
H -0.5113 -0.1915 -2.7744
C -0.1278 0.4149 0.9431
O -1.0416 3.0995 1.6218
C -0.0203 0.1171 -1.8554
H 0.9419 0.5796 -2.0954
H -2.1933 2.4486 -1.0525
C -0.3093 1.5564 -0.0374
C 0.1936 -1.0645 -0.9341
H 1.0378 -3.3496 0.0388
H -0.7489 -1.6141 -0.7998
H 0.3431 0.7903 1.8490
H -1.1160 0.0116 1.2059
C -1.2279 2.6215 0.5385
H 1.7158 -3.5221 1.7469
N 0.7168 -0.6025 0.3359
C 1.1548 -1.5830 1.2233
H 0.9186 -1.7371 -1.3915
O -0.8667 1.0900 -1.2542
H 0.6640 2.0211 -0.2329
C 1.3011 -2.8900 0.9787
H 1.4189 -1.1834 2.1947
O -2.2434 2.9874 -0.2489

Rotational constants (GHz): 2.308, 0.683, 0.552

**O=[N+]([O-])c1ccc(-c2ccc(C3CCC3)[nH]2)cc1, C14H14N2O2**

32
O=[N+]([O-])c1ccc(-c2ccc(C3CCC3)[nH]2)cc1 C14H14N2O2
C -1.4300 0.9580 1.2202
H 0.4793 1.7186 -3.0608
O 3.6706 -2.7801 -4.2426
H 0.8114 -1.7844 -0.6035
C 1.7506 0.1728 -3.8010
C -1.2222 -0.2737 4.4965
H -1.3527 -1.4228 2.6400
H -2.5440 1.3784 2.9462
N 3.2095 -1.6774 -4.5035
C -0.3850 0.6568 -0.7576
C -1.7102 0.7389 2.6574
O 3.4658 -1.0383 -5.5143
C 1.9680 -1.7856 -2.3886
C -1.9635 1.8570 0.3213
H -1.5072 2.1958 -1.8384
H -2.9696 -1.0501 3.2606
H -0.5689 -0.9981 4.9756
C 0.8832 0.7329 -2.8802
N -0.4848 0.2306 0.5468
C 0.5344 0.0509 -1.7056
C -1.9436 -0.6958 3.1990
C -0.5689 0.8759 3.7013
C -1.3069 1.6725 -0.9194
H -2.7463 2.5626 0.5413
H -1.9288 0.1092 5.2308
C 2.2859 -1.0811 -3.5385
H 2.0263 0.6907 -4.7058
H 0.1211 -0.4457 0.9733
C 1.0888 -1.2163 -1.4809
H 0.3856 0.5676 3.2728
H -0.4430 1.8422 4.1836
H 2.3954 -2.7623 -2.2258

Rotational constants (GHz): 1.183, 0.161, 0.146

**C[C@@H]1CO[C@@H](CO[C@@H]2S[C@@H]2C(=O)O)[C@@H](O)[C@@H]2SCO[C@H]2C1, C13H20O6S2**

41
C[C@@H]1CO[C@@H](CO[C@@H]2S[C@@H]2C(=O)O)[C@@H](O)[C@@H]2SCO[C@H]2C1 C13H20O6S2
C 3.4836 -2.3598 1.3414
C -2.0199 -0.0448 0.5099
H -3.1358 -0.8505 -1.0701
H 2.7181 0.2297 -1.5948
H -2.6145 1.0783 -4.0463
C 3.4032 -1.8714 2.7707
H 0.4828 -0.1788 1.5017
H -2.3478 1.6275 -1.6170
C 2.3910 0.5712 -0.6105
H 0.5515 -0.5425 -0.7862
O 1.1719 1.7686 1.4656
H -1.6856 -0.9241 1.0791
O 2.8907 -0.6613 2.9978
O 0.3798 1.4053 -1.4400
C 3.2557 -1.4997 0.1604
H 0.8942 1.8938 2.3784
H 3.8072 -1.7200 -0.7473
H -2.4068 -0.6332 -3.6697
H -3.0732 -0.2757 2.9341
S -1.7017 1.6788 2.5031
C -2.7414 0.3256 -3.2686
C -0.5020 0.8959 -2.4284
S 1.8954 -2.6728 0.4928
C -3.1976 0.6272 2.3333
H -4.0762 1.1817 2.6463
C -1.9568 0.6857 -2.0090
C -1.0999 1.1251 0.8741
H -1.2258 1.9499 0.1798
C 0.8743 0.4619 -0.5064
O 3.0787 -0.1588 0.4064
H 2.7740 -0.1861 2.1554
O -3.3159 0.3144 0.9754
H -1.4413 -1.2342 -1.1845
H -0.1084 -0.0518 -2.8203
H 2.6707 1.6107 -0.4755
O 3.7781 -2.5829 3.6612
C 0.3685 0.7382 0.9131
C -2.1380 -0.4216 -0.9647
H 4.1925 -3.1689 1.2406
H -3.8037 0.2415 -3.0466
H -0.4697 1.6279 -3.2348

Rotational constants (GHz): 0.380, 0.182, 0.153